Proton affinities, computed (isolated molecules, 298.15 K, from a machine-learned potential, ±0.5 kcal/mol)

Nc1ccc(F)nn1:

ion formed: atom, proton affinity (kcal/mol)
Nc1ccc(F)n[nH+]1: N, 219.8
Nc1ccc(F)[nH+]n1: N, 217.2
[NH3+]c1ccc(F)nn1: N, 197.1

Nc1ccc(N)nn1:

Nc1ccc(N)[nH+]n1: N, 232.3
Nc1ccc([NH3+])nn1: N, 209.7

Nc1ccc(S)nn1:

Nc1ccc(S)n[nH+]1: N, 225.6
Nc1ccc(S)[nH+]n1: N, 224.9
[NH3+]c1ccc(S)nn1: N, 202.1
Nc1ccc([SH2+])nn1: S, 188.5

Nc1cccnn1:

Nc1ccc[nH+]n1: N, 226.7
Nc1cccn[nH+]1: N, 225.8
[NH3+]c1cccnn1: N, 200.7

O=C(O)c1ccc(-c2ccccc2)nn1:

O=C(O)c1ccc(-c2ccccc2)n[nH+]1: N, 219.7
O=C(O)c1ccc(-c2ccccc2)[nH+]n1: N, 219.4
OC(=[OH+])c1ccc(-c2ccccc2)nn1: O, 201.1

O=C(O)c1ccc(Br)nn1:

O=C(O)c1ccc(Br)n[nH+]1: N, 210.4
O=C(O)c1ccc(Br)[nH+]n1: N, 207.9
OC(=[OH+])c1ccc(Br)nn1: O, 193.4